Effects of one substituent (calculated, gas phase, 298.15 K, ±0.02 eV)

**Bond dissociation enthalpy**

substituent,molecule,product,bond dissociation enthalpy (eV)
silyl,COC(O)([SiH3])CNC(C)=O,[CH3] + CC(=O)NCC([O])(O)[SiH3],3.116
carboxy,COC(O)(CNC(C)=O)C(=O)O,[CH3] + CC(=O)NCC([O])(O)C(=O)O,3.644
H,COC(O)CNC(C)=O,[CH3] + CC(=O)NCC([O])O,3.680
difluoromethyl,COC(O)(CNC(C)=O)C(F)F,[CH3] + CC(=O)NCC([O])(O)C(F)F,3.705
ethynyl,C#CC(O)(CNC(C)=O)OC,C#CC([O])(O)CNC(C)=O + [CH3],3.817
hydroxy,COC(O)(O)CNC(C)=O,[CH3] + CC(=O)NCC([O])(O)O,3.850

**Deprotonation enthalpy**

substituent,molecule,product,deprotonation enthalpy (eV)
carboxy,NC(C(=O)NCC(=O)O)C(F)(F)F,NC(C(=O)[N-]CC(=O)O)C(F)(F)F,14.308
cyano,N#CCNC(=O)C(N)C(F)(F)F,N#CC[N-]C(=O)C(N)C(F)(F)F,14.444
nitro,NC(C(=O)NC[N+](=O)[O-])C(F)(F)F,NC(C(=O)[N-]C[N+](=O)[O-])C(F)(F)F,14.463
carbamoyl,NC(=O)CNC(=O)C(N)C(F)(F)F,NC(=O)C[N-]C(=O)C(N)C(F)(F)F,14.608
trifluoromethyl,NC(C(=O)NCC(F)(F)F)C(F)(F)F,NC(C(=O)[N-]CC(F)(F)F)C(F)(F)F,14.609
chloro,NC(C(=O)NCCl)C(F)(F)F,NC(C(=O)[N-]CCl)C(F)(F)F,14.645
hydroxymethyl,NC(C(=O)NCCO)C(F)(F)F,NC(C(=O)[N-]CCO)C(F)(F)F,14.729
acetamido,CC(=O)NCNC(=O)C(N)C(F)(F)F,CC(=O)NC[N-]C(=O)C(N)C(F)(F)F,14.738
mercapto,NC(C(=O)NCS)C(F)(F)F,NC(C(=O)[N-]CS)C(F)(F)F,14.765
fluoro,NC(C(=O)NCF)C(F)(F)F,NC(C(=O)[N-]CF)C(F)(F)F,14.799
2-thienyl,NC(C(=O)NCc1cccs1)C(F)(F)F,NC(C(=O)[N-]Cc1cccs1)C(F)(F)F,14.848
phenyl,NC(C(=O)NCc1ccccc1)C(F)(F)F,NC(C(=O)[N-]Cc1ccccc1)C(F)(F)F,14.914
trimethylsilyl,C[Si](C)(C)CNC(=O)C(N)C(F)(F)F,C[Si](C)(C)C[N-]C(=O)C(N)C(F)(F)F,14.969
dimethylphosphino,CP(C)CNC(=O)C(N)C(F)(F)F,CP(C)C[N-]C(=O)C(N)C(F)(F)F,14.975
amino,NCNC(=O)C(N)C(F)(F)F,NC[N-]C(=O)C(N)C(F)(F)F,15.030
cyclopropyl,NC(C(=O)NCC1CC1)C(F)(F)F,NC(C(=O)[N-]CC1CC1)C(F)(F)F,15.039
isopropyl,CC(C)CNC(=O)C(N)C(F)(F)F,CC(C)C[N-]C(=O)C(N)C(F)(F)F,15.066
methyl,CCNC(=O)C(N)C(F)(F)F,CC[N-]C(=O)C(N)C(F)(F)F,15.101
ethyl,CCCNC(=O)C(N)C(F)(F)F,CCC[N-]C(=O)C(N)C(F)(F)F,15.107
H,CNC(=O)C(N)C(F)(F)F,C[N-]C(=O)C(N)C(F)(F)F,15.127

**Esterification with methanol with CO**

substituent,molecule,product,reaction enthalpy (eV)
4-cyanophenyl,N#Cc1ccc(C(CN)C(=O)O)cc1,COC(=O)C(CN)c1ccc(C#N)cc1 + O,-0.234
mercapto,NCC(S)C(=O)O,COC(=O)C(S)CN + O,-0.228
cyanomethyl,N#CCC(CN)C(=O)O,COC(=O)C(CN)CC#N + O,-0.227
H,NCCC(=O)O,COC(=O)CCN + O,-0.209
propynyl,CC#CC(CN)C(=O)O,CC#CC(CN)C(=O)OC + O,-0.204
methylthio,CSC(CN)C(=O)O,COC(=O)C(CN)SC + O,-0.138